Calculated forces (hartree/bohr, ±0.00018) and positions (bohr), a distorted molecule. Atoms in the order of the SMILES, hydrogens last

C=CCC/C=C\c1ccc(N)cc1

Energy above the relaxed shape: 0.2791 hartree

atom,Fx (hartree/bohr),Fy (hartree/bohr),Fz (hartree/bohr),x (bohr),y (bohr),z (bohr)
C1,-0.0556,0.0088,-0.1425,0.678,-6.511,-2.232
C2,0.0483,0.0522,0.0126,2.261,-4.759,-2.238
C3,0.0069,0.0855,-0.1704,2.830,-3.123,-4.197
C4,0.0296,-0.0539,0.0489,2.219,0.029,-3.920
C5,-0.1287,-0.0144,0.1102,4.132,1.188,-2.110
C6,0.1111,-0.0269,-0.1757,3.188,1.722,0.538
C7,-0.0788,0.0218,0.0853,0.819,1.904,1.300
C8,-0.1223,0.1941,0.1411,-0.796,-0.117,1.150
C9,0.0847,0.0573,0.0068,-3.489,0.426,2.354
C10,0.1950,-0.0964,-0.1274,-4.180,2.740,3.878
N11,-0.2197,0.0564,0.0659,-6.234,2.849,4.966
C12,-0.0526,0.0124,0.0147,-2.116,4.472,4.080
C13,-0.0165,-0.0107,-0.0338,0.212,4.032,3.074
H14,-0.0259,-0.1054,0.1369,0.400,-7.646,-0.939
H15,0.0070,0.0082,0.0054,-0.397,-7.016,-3.948
H16,0.0299,0.0022,0.0640,3.264,-4.194,-0.716
H17,-0.0343,-0.0079,0.0407,4.818,-3.131,-5.297
H18,0.0179,0.0079,0.0314,1.581,-3.652,-5.974
H19,-0.0073,-0.0009,-0.0477,2.584,1.186,-5.471
H20,0.0110,0.0125,-0.0049,0.254,0.057,-3.243
H21,0.0562,-0.0007,-0.0145,6.020,0.884,-2.228
H22,0.0525,0.0353,0.0513,4.611,2.684,1.308
H23,0.0123,-0.1504,-0.0995,-0.885,-1.551,0.180
H24,-0.0366,-0.0330,-0.0018,-4.697,-1.079,2.212
H25,0.0450,0.0393,0.0213,-7.753,1.591,4.282
H26,0.0194,-0.0693,-0.0048,-6.961,4.859,5.244
H27,0.0271,-0.0205,-0.0087,-2.815,6.302,4.990
H28,0.0243,-0.0034,-0.0045,1.286,5.741,3.210

Bond to hydrogen, length, relaxed length, force on H away from its neighbour:
C1–H14 1.743 2.042 0.1743
C1–H15 2.087 2.045 -0.0100
C2–H16 1.908 2.050 0.0674
C3–H17 2.272 2.068 -0.0497
C3–H18 2.236 2.062 -0.0368
C4–H19 1.969 2.067 0.0357
C4–H20 2.079 2.057 -0.0118
C5–H21 1.916 2.052 0.0564
C6–H22 1.882 2.050 0.0787
C8–H23 1.734 2.042 0.1795
C9–H24 1.935 2.045 0.0486
N11–H25 2.088 1.903 -0.0634
N11–H26 2.155 1.901 -0.0718
C12–H27 2.160 2.047 -0.0298
C13–H28 2.023 2.046 0.0097